# Conformers (calculated, gas phase, atoms numbered as in the SMILES, hydrogens last, from a machine-learned potential, ±0.4 kJ/mol)

## CN[C@@H](O[C@H]1C[C@@H](Br)CCN1)C(F)(F)F

conformer  shape                                                                                                                relative energy (kJ/mol)
1          C1-N2-C3-O4 65°; N2-C3-O4-C5 -115°; C3-O4-C5-C6 171°; N2-C3-C12-F13 -55°; O4 on C5 equatorial; Br8 on C7 equatorial  0.0
2          C1-N2-C3-O4 156°; N2-C3-O4-C5 -73°; C3-O4-C5-C6 165°; N2-C3-C12-F13 61°; O4 on C5 equatorial; Br8 on C7 equatorial   0.1
3          C1-N2-C3-O4 -67°; N2-C3-O4-C5 -76°; C3-O4-C5-C6 166°; N2-C3-C12-F13 50°; O4 on C5 equatorial; Br8 on C7 equatorial   1.7
4          C1-N2-C3-O4 162°; N2-C3-O4-C5 -75°; C3-O4-C5-C6 144°; N2-C3-C12-F13 -60°; O4 on C5 equatorial; Br8 on C7 equatorial  15.1

## CN[C@@H](O[C@H]1C[C@H](Br)CCN1)C(F)(F)F

conformer  shape                                                                                                           relative energy (kJ/mol)
1          C1-N2-C3-O4 67°; N2-C3-O4-C5 -147°; C3-O4-C5-C6 111°; N2-C3-C12-F13 67°; O4 on C5 equatorial; Br8 on C7 axial   0.0
2          C1-N2-C3-O4 68°; N2-C3-O4-C5 -145°; C3-O4-C5-C6 139°; N2-C3-C12-F13 -68°; O4 on C5 axial; Br8 on C7 equatorial  0.6
3          C1-N2-C3-O4 -66°; N2-C3-O4-C5 -72°; C3-O4-C5-C6 100°; N2-C3-C12-F13 -71°; O4 on C5 equatorial; Br8 on C7 axial  7.4
4          C1-N2-C3-O4 -65°; N2-C3-O4-C5 -78°; C3-O4-C5-C6 146°; N2-C3-C12-F13 167°; O4 on C5 equatorial; Br8 on C7 axial  9.3
5          C1-N2-C3-O4 62°; N2-C3-O4-C5 54°; C3-O4-C5-C6 112°; N2-C3-C12-F13 65°; O4 on C5 equatorial; Br8 on C7 axial     10.0

## CC(C)C/N=C/CC(C)(C)C

conformer  shape                                                                     relative energy (kJ/mol)
1          C1-C2-C4-N5 -68°; C2-C4-N5-C6 117°; N5-C6-C7-C8 101°; C6-C7-C8-C9 171°    0.0
2          C1-C2-C4-N5 174°; C2-C4-N5-C6 124°; N5-C6-C7-C8 -107°; C6-C7-C8-C9 -176°  0.0
3          C1-C2-C4-N5 -178°; C2-C4-N5-C6 114°; N5-C6-C7-C8 103°; C6-C7-C8-C9 -65°   0.7
4          C1-C2-C4-N5 -174°; C2-C4-N5-C6 124°; N5-C6-C7-C8 115°; C6-C7-C8-C9 -180°  0.9
5          C1-C2-C4-N5 -68°; C2-C4-N5-C6 115°; N5-C6-C7-C8 99°; C6-C7-C8-C9 171°     1.7

## CC(C)C/N=C\CC(C)(C)C

conformer  shape                                                                     relative energy (kJ/mol)
1          C1-C2-C4-N5 -67°; C2-C4-N5-C6 113°; N5-C6-C7-C8 105°; C6-C7-C8-C9 177°    0.0
2          C1-C2-C4-N5 -174°; C2-C4-N5-C6 -167°; N5-C6-C7-C8 111°; C6-C7-C8-C9 177°  0.1
3          C1-C2-C4-N5 175°; C2-C4-N5-C6 179°; N5-C6-C7-C8 110°; C6-C7-C8-C9 -62°    0.9
4          C1-C2-C4-N5 58°; C2-C4-N5-C6 94°; N5-C6-C7-C8 108°; C6-C7-C8-C9 -65°      2.2
5          C1-C2-C4-N5 59°; C2-C4-N5-C6 117°; N5-C6-C7-C8 102°; C6-C7-C8-C9 -66°     2.4